Conformers, computed (isolated molecules, atoms numbered as in the SMILES, hydrogens last, machine-learned potential, ±0.1 kcal/mol):

**COC/C=C/C=C/C=C/Cc1ccccc1**

conformer: shape, ΔE (kcal/mol)
1: C1-O2-C3-C4 -69°; O2-C3-C4-C5 121°; C4-C5-C6-C7 179°; C6-C7-C8-C9 179°; C8-C9-C10-C11 -121°, 0.00
2: C1-O2-C3-C4 69°; O2-C3-C4-C5 -122°; C4-C5-C6-C7 180°; C6-C7-C8-C9 179°; C8-C9-C10-C11 -121°, 0.02
3: C1-O2-C3-C4 -177°; O2-C3-C4-C5 -123°; C4-C5-C6-C7 180°; C6-C7-C8-C9 -179°; C8-C9-C10-C11 -118°, 0.30
4: C1-O2-C3-C4 -177°; O2-C3-C4-C5 -124°; C4-C5-C6-C7 179°; C6-C7-C8-C9 180°; C8-C9-C10-C11 119°, 0.40
5: C1-O2-C3-C4 -80°; O2-C3-C4-C5 -11°; C4-C5-C6-C7 -180°; C6-C7-C8-C9 -180°; C8-C9-C10-C11 0°, 0.53

**COC/C=C/C=C\C=C\Cc1ccccc1**

1: C1-O2-C3-C4 -69°; O2-C3-C4-C5 120°; C4-C5-C6-C7 179°; C6-C7-C8-C9 -177°; C8-C9-C10-C11 122°, 0.00
2: C1-O2-C3-C4 -80°; O2-C3-C4-C5 -9°; C4-C5-C6-C7 -177°; C6-C7-C8-C9 -179°; C8-C9-C10-C11 4°, 0.02
3: C1-O2-C3-C4 -69°; O2-C3-C4-C5 123°; C4-C5-C6-C7 -180°; C6-C7-C8-C9 180°; C8-C9-C10-C11 -121°, 0.10
4: C1-O2-C3-C4 176°; O2-C3-C4-C5 126°; C4-C5-C6-C7 180°; C6-C7-C8-C9 -179°; C8-C9-C10-C11 121°, 0.48
5: C1-O2-C3-C4 -81°; O2-C3-C4-C5 -11°; C4-C5-C6-C7 -180°; C6-C7-C8-C9 -179°; C8-C9-C10-C11 120°, 0.65

**COC/C=C/C=C/C=C/Cl**

1: C1-O2-C3-C4 180°; O2-C3-C4-C5 0°; C4-C5-C6-C7 180°; C6-C7-C8-C9 180°, 0.00
2: C1-O2-C3-C4 -70°; O2-C3-C4-C5 122°; C4-C5-C6-C7 -180°; C6-C7-C8-C9 -180°, 0.09
3: C1-O2-C3-C4 177°; O2-C3-C4-C5 126°; C4-C5-C6-C7 180°; C6-C7-C8-C9 180°, 0.39
4: C1-O2-C3-C4 -81°; O2-C3-C4-C5 -11°; C4-C5-C6-C7 -180°; C6-C7-C8-C9 180°, 0.63
5: C1-O2-C3-C4 75°; O2-C3-C4-C5 119°; C4-C5-C6-C7 -179°; C6-C7-C8-C9 -179°, 1.57